Computed geometry of CC(=O)NC[C@@H]1N[C@@H](C)NC[C@H]1N, C8H18N4O (gas phase, Å, at the energy minimum):

Rotational constants (GHz): 1.285, 0.511, 0.434

31
CC(=O)NC[C@@H]1N[C@@H](C)NC[C@H]1N
C -3.21 1.66 1.32
C -2.77 0.83 0.14
O -3.00 1.19 -1.01
N -2.11 -0.31 0.44
C -1.47 -1.13 -0.58
C 0.03 -0.87 -0.66
N 0.62 -1.13 0.66
C 1.91 -0.46 0.89
C 2.74 -1.27 1.86
N 2.66 -0.19 -0.32
C 1.90 0.67 -1.24
C 0.37 0.55 -1.08
N -0.27 0.88 -2.34
H -3.17 1.11 2.26
H -2.56 2.53 1.39
H -4.22 2.00 1.14
H -1.77 -0.43 1.38
H -1.64 -2.18 -0.33
H -1.95 -0.91 -1.53
H 0.43 -1.53 -1.44
H 0.76 -2.13 0.76
H 1.69 0.52 1.34
H 3.02 -2.22 1.40
H 2.17 -1.49 2.76
H 3.64 -0.74 2.12
H 2.87 -1.07 -0.77
H 2.20 1.71 -1.09
H 2.15 0.39 -2.26
H 0.05 1.22 -0.26
H -1.25 1.10 -2.19
H 0.16 1.70 -2.74